Computed enthalpies of homolysis (isolated molecules, 298.15 K, machine-learned potential, ±0.03 eV)

**CC(C)(C)COC(=O)c1cccc(CN)c1**

bond: radicals formed; enthalpy of homolysis (eV)
C-C: methyl radical, [CH3] + C[C](C)COC(=O)c1cccc(CN)c1; 3.823
C-C: tert-butyl radical, C[C](C)C + [CH2]OC(=O)c1cccc(CN)c1; 3.796
C-O: [CH2]C(C)(C)C + NCc1cccc(C([O])=O)c1; 3.933
C-O: CC(C)(C)C[O] + NCc1cccc([C]=O)c1; 4.331
C-C: CC(C)(C)CO[C]=O + NCc1c[c]ccc1; 4.671
C-C: CC(C)(C)COC(=O)c1c[c]ccc1 + [CH2]N; 4.146
C-N: [CH2]c1cccc(C(=O)OCC(C)(C)C)c1 + amino radical, [NH2]; 3.205
C-H: [CH2]C(C)(C)COC(=O)c1cccc(CN)c1 + hydrogen atom, [H]; 4.452
C-H: CC(C)(C)[CH]OC(=O)c1cccc(CN)c1 + hydrogen atom, [H]; 4.272
C-H: CC(C)(C)COC(=O)c1[c]ccc(CN)c1 + hydrogen atom, [H]; 4.928
C-H: CC(C)(C)COC(=O)c1c[c]cc(CN)c1 + hydrogen atom, [H]; 4.883
C-H: CC(C)(C)COC(=O)c1cc[c]c(CN)c1 + hydrogen atom, [H]; 4.890
C-H: CC(C)(C)COC(=O)c1cccc([CH]N)c1 + hydrogen atom, [H]; 3.481
N-H: CC(C)(C)COC(=O)c1cccc(C[NH])c1 + hydrogen atom, [H]; 4.372
C-H: CC(C)(C)COC(=O)c1[c]c(CN)ccc1 + hydrogen atom, [H]; 4.918

**CC(C)(C)COC(=O)c1cccc(Cl)c1**

C-C: methyl radical, [CH3] + C[C](C)COC(=O)c1cccc(Cl)c1; 3.815
C-C: tert-butyl radical, C[C](C)C + [CH2]OC(=O)c1cccc(Cl)c1; 3.812
C-O: [CH2]C(C)(C)C + [O]C(=O)c1cccc(Cl)c1; 3.980
C-O: CC(C)(C)C[O] + O=[C]c1cccc(Cl)c1; 4.362
C-C: CC(C)(C)CO[C]=O + Clc1c[c]ccc1; 4.654
C-Cl: CC(C)(C)COC(=O)c1c[c]ccc1 + chlorine atom, [Cl]; 4.195
C-H: [CH2]C(C)(C)COC(=O)c1cccc(Cl)c1 + hydrogen atom, [H]; 4.450
C-H: CC(C)(C)[CH]OC(=O)c1cccc(Cl)c1 + hydrogen atom, [H]; 4.280
C-H: CC(C)(C)COC(=O)c1[c]ccc(Cl)c1 + hydrogen atom, [H]; 4.962
C-H: CC(C)(C)COC(=O)c1c[c]cc(Cl)c1 + hydrogen atom, [H]; 4.907
C-H: CC(C)(C)COC(=O)c1cc[c]c(Cl)c1 + hydrogen atom, [H]; 4.968
C-H: CC(C)(C)COC(=O)c1[c]c(Cl)ccc1 + hydrogen atom, [H]; 5.000

**CC(C)(C)COC(=O)c1cccc(O)c1**

C-C: methyl radical, [CH3] + C[C](C)COC(=O)c1cccc(O)c1; 3.829
C-C: tert-butyl radical, C[C](C)C + [CH2]OC(=O)c1cccc(O)c1; 3.802
C-O: [CH2]C(C)(C)C + [O]C(=O)c1cccc(O)c1; 3.956
C-O: CC(C)(C)C[O] + O=[C]c1cccc(O)c1; 4.345
C-C: CC(C)(C)CO[C]=O + Oc1c[c]ccc1; 4.673
C-O: CC(C)(C)COC(=O)c1c[c]ccc1 + hydroxyl radical, [OH]; 4.852
C-H: [CH2]C(C)(C)COC(=O)c1cccc(O)c1 + hydrogen atom, [H]; 4.459
C-H: CC(C)(C)[CH]OC(=O)c1cccc(O)c1 + hydrogen atom, [H]; 4.275
C-H: CC(C)(C)COC(=O)c1[c]ccc(O)c1 + hydrogen atom, [H]; 4.968
C-H: CC(C)(C)COC(=O)c1c[c]cc(O)c1 + hydrogen atom, [H]; 4.897
C-H: CC(C)(C)COC(=O)c1cc[c]c(O)c1 + hydrogen atom, [H]; 4.936
O-H: CC(C)(C)COC(=O)c1cccc([O])c1 + hydrogen atom, [H]; 3.849
C-H: CC(C)(C)COC(=O)c1[c]c(O)ccc1 + hydrogen atom, [H]; 4.966